Conformers of FC(F)(F)O[C@@H]1C[C@H](C(F)(F)F)CS[C@H]1CSc1cnon1, computed (isolated molecules, atoms numbered as in the SMILES, hydrogens last, ±0.4 kJ/mol)

conformer	shape	energy above the lowest (kJ/mol)
1	F1-C2-O5-C6 177°; C2-O5-C6-C7 -106°; C7-C8-C9-F10 -61°; S14-C15-C16-S17 -56°; C15-C16-S17-C18 -72°; O5 on C6 equatorial; C9 on C8 equatorial; C16 on C15 equatorial	0.0
2	F1-C2-O5-C6 -64°; C2-O5-C6-C7 -104°; C7-C8-C9-F10 179°; S14-C15-C16-S17 64°; C15-C16-S17-C18 -95°; O5 on C6 equatorial; C9 on C8 equatorial; C16 on C15 equatorial	2.6
3	F1-C2-O5-C6 -63°; C2-O5-C6-C7 -107°; C7-C8-C9-F10 178°; S14-C15-C16-S17 -61°; C15-C16-S17-C18 -167°; O5 on C6 equatorial; C9 on C8 equatorial; C16 on C15 equatorial	3.1
4	F1-C2-O5-C6 60°; C2-O5-C6-C7 -105°; C7-C8-C9-F10 59°; S14-C15-C16-S17 -160°; C15-C16-S17-C18 161°; O5 on C6 equatorial; C9 on C8 equatorial; C16 on C15 equatorial	7.5